# Bonds broken and formed (calculated, isolated molecules, 298.15 K, bond dissociation enthalpies in kJ/mol, ±2 kJ/mol)

Nc1nc([N+](=O)[O-])cs1 + ClCl → Cl + Nc1nc([N+](=O)[O-])c(Cl)s1; broken H-C in Nc1nc([N+](=O)[O-])cs1 506, Cl-Cl in ClCl 242; formed H-Cl in Cl 431, C-Cl in Nc1nc([N+](=O)[O-])c(Cl)s1 402; ΔH 748 - 833 = -85 kJ/mol